# Effects of one substituent (calculated, isolated molecules, 298.15 K, machine-learned potential, ±0.5 kcal/mol)

## Bond dissociation enthalpy

| substituent | molecule | product | bond dissociation enthalpy (kcal/mol) |
| --- | --- | --- | --- |
| aminomethyl | COc1cccc2cc(CN)[nH]c12 | COc1cc[c]c2cc(CN)[nH]c12 + [H] | 113.8 |
| ethyl | CCc1cc2cccc(OC)c2[nH]1 | CCc1cc2[c]ccc(OC)c2[nH]1 + [H] | 113.8 |
| isopropyl | COc1cccc2cc(C(C)C)[nH]c12 | COc1cc[c]c2cc(C(C)C)[nH]c12 + [H] | 113.8 |
| tert-butyl | COc1cccc2cc(C(C)(C)C)[nH]c12 | COc1cc[c]c2cc(C(C)(C)C)[nH]c12 + [H] | 113.8 |
| amino | COc1cccc2cc(N)[nH]c12 | COc1cc[c]c2cc(N)[nH]c12 + [H] | 113.9 |
| cyclopropyl | COc1cccc2cc(C3CC3)[nH]c12 | COc1cc[c]c2cc(C3CC3)[nH]c12 + [H] | 113.9 |
| benzyl | COc1cccc2cc(Cc3ccccc3)[nH]c12 | COc1cc[c]c2cc(Cc3ccccc3)[nH]c12 + [H] | 113.9 |
| H | COc1cccc2cc[nH]c12 | COc1cc[c]c2cc[nH]c12 + [H] | 113.9 |
| hydroxy | COc1cccc2cc(O)[nH]c12 | COc1cc[c]c2cc(O)[nH]c12 + [H] | 114.0 |
| phenyl | COc1cccc2cc(-c3ccccc3)[nH]c12 | COc1cc[c]c2cc(-c3ccccc3)[nH]c12 + [H] | 114.0 |
| acetoxy | COc1cccc2cc(OC(C)=O)[nH]c12 | COc1cc[c]c2cc(OC(C)=O)[nH]c12 + [H] | 114.0 |
| methylthio | COc1cccc2cc(SC)[nH]c12 | COc1cc[c]c2cc(SC)[nH]c12 + [H] | 114.1 |
| carbamoyl | COc1cccc2cc(C(N)=O)[nH]c12 | COc1cc[c]c2cc(C(N)=O)[nH]c12 + [H] | 114.1 |
| mercapto | COc1cccc2cc(S)[nH]c12 | COc1cc[c]c2cc(S)[nH]c12 + [H] | 114.1 |
| acetyl | COc1cccc2cc(C(C)=O)[nH]c12 | COc1cc[c]c2cc(C(C)=O)[nH]c12 + [H] | 114.2 |
| ethynyl | C#Cc1cc2cccc(OC)c2[nH]1 | C#Cc1cc2[c]ccc(OC)c2[nH]1 + [H] | 114.2 |
| fluoro | COc1cccc2cc(F)[nH]c12 | COc1cc[c]c2cc(F)[nH]c12 + [H] | 114.2 |
| methoxycarbonyl | COC(=O)c1cc2cccc(OC)c2[nH]1 | COC(=O)c1cc2[c]ccc(OC)c2[nH]1 + [H] | 114.2 |
| bromo | COc1cccc2cc(Br)[nH]c12 | COc1cc[c]c2cc(Br)[nH]c12 + [H] | 114.2 |
| formyl | COc1cccc2cc(C=O)[nH]c12 | COc1cc[c]c2cc(C=O)[nH]c12 + [H] | 114.3 |

| substituent | molecule | product | bond dissociation enthalpy (kcal/mol) |
| --- | --- | --- | --- |
| carbamoyl | [N-]=[N+]=Cc1ncccc1C(N)=O | [N-]=[N+]=Cc1ncc[c]c1C(N)=O + [H] | 109.9 |
| H | [N-]=[N+]=Cc1ccccn1 | [N-]=[N+]=Cc1c[c]ccn1 + [H] | 112.0 |
| formyl | [N-]=[N+]=Cc1ncccc1C=O | [N-]=[N+]=Cc1ncc[c]c1C=O + [H] | 112.7 |
| hydroxy | [N-]=[N+]=Cc1ncccc1O | [N-]=[N+]=Cc1ncc[c]c1O + [H] | 112.9 |
| carboxy | [N-]=[N+]=Cc1ncccc1C(=O)O | [N-]=[N+]=Cc1ncc[c]c1C(=O)O + [H] | 113.0 |
| acetamido | CC(=O)Nc1cccnc1C=[N+]=[N-] | CC(=O)Nc1[c]ccnc1C=[N+]=[N-] + [H] | 113.1 |
| cyano | N#Cc1cccnc1C=[N+]=[N-] | N#Cc1[c]ccnc1C=[N+]=[N-] + [H] | 113.9 |

## Loss of hydrogen from the alcohol

| substituent | molecule | product | reaction enthalpy (kcal/mol) |
| --- | --- | --- | --- |
| isopropyl | CC(C)CC(O)CN[N+](=O)[O-] | CC(C)CC(=O)CN[N+](=O)[O-] + [H][H] | 14.2 |
| H | CC(O)CN[N+](=O)[O-] | CC(=O)CN[N+](=O)[O-] + [H][H] | 15.9 |
| ethynyl | C#CCC(O)CN[N+](=O)[O-] | C#CCC(=O)CN[N+](=O)[O-] + [H][H] | 18.2 |
| fluoro | O=[N+]([O-])NCC(O)CF | O=C(CF)CN[N+](=O)[O-] + [H][H] | 19.0 |
| methylsulfonyl | CS(=O)(=O)CC(O)CN[N+](=O)[O-] | CS(=O)(=O)CC(=O)CN[N+](=O)[O-] + [H][H] | 19.3 |
| carbamoyl | NC(=O)CC(O)CN[N+](=O)[O-] | NC(=O)CC(=O)CN[N+](=O)[O-] + [H][H] | 20.4 |
| acetamido | CC(=O)NCC(O)CN[N+](=O)[O-] | CC(=O)NCC(=O)CN[N+](=O)[O-] + [H][H] | 21.2 |